## Enthalpies of isomers of C17H29NO3S2 (calculated, gas phase, 298.15 K, ±0.3 kcal/mol)

| isomer | ΔH relative to the lowest isomer listed (kcal/mol) |
| --- | --- |
| CC[C@@H]1CCOCS[C@@H](C(=O)O[C@H]2CC[C@@H]3CNCS[C@H]3C2)C1 | 0.0 |
| CC[C@@H]1CCOCS[C@@H](C(=O)O[C@@H]2CC[C@H]3CNCS[C@H]3C2)C1 | 3.1 |
| CC[C@@H]1CCOCS[C@@H](C(=O)O[C@H]2CC[C@@H]3CNCS[C@@H]3C2)C1 | 3.8 |
| CC[C@@H]1CCOCS[C@@H](C(=O)O[C@H]2CC[C@H]3CNCS[C@H]3C2)C1 | 4.1 |